**Calculated bond strengths (gas phase, 298.15 K, ±0.5 kcal/mol)**

FC=CS:

bond  radicals formed  bond dissociation enthalpy (kcal/mol)
C-F   [F] + [CH]=CS    123.8
C-S   [CH]=CF + [SH]   89.8
C-H   F[C]=CS + [H]    114.0
C-H   FC=[C]S + [H]    107.1
S-H   FC=C[S] + [H]    79.7

CCc1c(CCc2cnns2)c[nH]c1C(CC)c1ncsn1:

bond  radicals formed                                 bond dissociation enthalpy (kcal/mol)
C-C   [CH3] + [CH2]c1c(CCc2cnns2)c[nH]c1C(CC)c1ncsn1  76.8
C-C   [CH2]C + CCC(c1ncsn1)c1[c]c(CCc2cnns2)c[nH]1    106.7
C-C   CCc1[c]c[nH]c1C(CC)c1ncsn1 + [CH2]Cc1cnns1      110.1
C-C   [CH2]c1c[nH]c(C(CC)c2ncsn2)c1CC + [CH2]c1cnns1  65.7
C-C   [CH2]Cc1c[nH]c(C(CC)c2ncsn2)c1CC + [c]1cnns1    110.1
C-C   CCc1[c][nH]cc1CCc1cnns1 + CC[CH]c1ncsn1         101.3
C-C   CCc1c(CCc2cnns2)c[nH]c1[CH]c1ncsn1 + [CH2]C     63.1
C-C   [CH2]C(c1ncsn1)c1[nH]cc(CCc2cnns2)c1CC + [CH3]  89.9
C-C   CC[CH]c1[nH]cc(CCc2cnns2)c1CC + [c]1ncsn1       92.4
C-H   [CH2]Cc1c(CCc2cnns2)c[nH]c1C(CC)c1ncsn1 + [H]   100.4
C-H   C[CH]c1c(CCc2cnns2)c[nH]c1C(CC)c1ncsn1 + [H]    89.1
C-H   CCc1c([CH]Cc2cnns2)c[nH]c1C(CC)c1ncsn1 + [H]    87.3
C-H   CCc1c(C[CH]c2cnns2)c[nH]c1C(CC)c1ncsn1 + [H]    86.9
C-H   CCc1c(CCc2[c]nns2)c[nH]c1C(CC)c1ncsn1 + [H]     115.4
C-H   CCc1c(CCc2cnns2)[c][nH]c1C(CC)c1ncsn1 + [H]     119.0
N-H   CCC1=C(C(CC)c2ncsn2)[N]C=C1CCc1cnns1 + [H]      91.4
C-H   CC[C](c1ncsn1)c1[nH]cc(CCc2cnns2)c1CC + [H]     75.6
C-H   C[CH]C(c1ncsn1)c1[nH]cc(CCc2cnns2)c1CC + [H]    98.6
C-H   [CH2]CC(c1ncsn1)c1[nH]cc(CCc2cnns2)c1CC + [H]   101.5
C-H   CCc1c(CCc2cnns2)c[nH]c1C(CC)c1n[c]sn1 + [H]     111.0

CCC1CCCCC1Cl:

bond  radicals formed          bond dissociation enthalpy (kcal/mol)
C-C   [CH3] + [CH2]C1CCCCC1Cl  89.4
C-C   [CH2]C + ClC1[CH]CCCC1   86.9
C-Cl  CCC1[CH]CCCC1 + [Cl]     86.2
C-H   [CH2]CC1CCCCC1Cl + [H]   101.2
C-H   C[CH]C1CCCCC1Cl + [H]    98.9
C-H   CC[C]1CCCCC1Cl + [H]     95.4
C-H   CCC1[CH]CCCC1Cl + [H]    99.1
C-H   CCC1C[CH]CCC1Cl + [H]    98.9
C-H   CCC1CC[CH]CC1Cl + [H]    99.6
C-H   CCC1CCC[CH]C1Cl + [H]    98.1
C-H   CCC1CCCC[C]1Cl + [H]     96.9